**Binding of pairs of molecules, computed (gas phase, best geometry found, against the relaxed molecules far apart, ±0.1 kcal/mol)**

{"pair": "BrC1CCCC1 with methyl formate (COC=O)", "interaction_energy_kcal_per_mol": -2.8, "closest_contact": "H···O 2.63 Å"}

23
BrC1CCCC1 and COC=O, interaction energy -2.8 kcal/mol
Br -2.2031 0.2702 2.9530
C -0.8741 0.1340 1.5055
C 0.0665 -1.0250 1.7787
C -0.7302 -2.2745 1.3711
C -1.7923 -1.7823 0.3564
C -1.5617 -0.2696 0.2142
H -0.3959 1.1056 1.4770
H 0.9252 -0.8844 1.1185
H 0.4258 -1.0529 2.8045
H -1.2163 -2.7099 2.2422
H -0.0790 -3.0368 0.9481
H -1.7087 -2.2865 -0.6045
H -2.7933 -1.9744 0.7378
H -0.8515 -0.0630 -0.5897
H -2.4714 0.2932 0.0189
C 1.4857 2.4296 -2.8438
O 2.6949 1.9531 -2.2344
C 2.5226 1.3422 -1.0654
O 1.4671 1.1694 -0.5167
H 0.8135 1.5994 -3.0417
H 0.9927 3.1430 -2.1896
H 1.7947 2.9028 -3.7674
H 3.4890 1.0166 -0.6727